Acidities (calculated, gas phase, 298.15 K, ±0.4 kcal/mol):

CBCC(=O)O

ion formed: atom, deprotonation enthalpy (kcal/mol)
CB[CH-]C(=O)O: C, 338.9
CBCC(=O)[O-]: O, 343.9

CBCC(C)=O

CB[CH-]C(C)=O: C, 340.7

CBCC(N)=O

CB[CH-]C(N)=O: C, 346.1